# Bond strengths (calculated, isolated molecules, 298.15 K, ±0.6 kcal/mol)

## N#Cc1cc(S)cc(Cc2ccccc2)c1

bond	radicals formed	bond dissociation enthalpy (kcal/mol)
C-C	[C]#N + Sc1c[c]cc(Cc2ccccc2)c1	133.3
C-H	N#Cc1[c]c(S)cc(Cc2ccccc2)c1 + hydrogen atom, [H]	115.1
C-H	N#Cc1[c]c(Cc2ccccc2)cc(S)c1 + hydrogen atom, [H]	115.0
C-H	N#Cc1cc(S)[c]c(Cc2ccccc2)c1 + hydrogen atom, [H]	113.5
C-H	N#Cc1cc(S)cc(Cc2cc[c]cc2)c1 + hydrogen atom, [H]	113.1
C-H	N#Cc1cc(S)cc(Cc2c[c]ccc2)c1 + hydrogen atom, [H]	112.7
C-H	N#Cc1cc(S)cc(Cc2[c]cccc2)c1 + hydrogen atom, [H]	112.7
C-C	N#Cc1c[c]cc(S)c1 + benzyl radical, [CH2]c1ccccc1	91.9
C-C	[CH2]c1cc(S)cc(C#N)c1 + phenyl radical, [c]1ccccc1	91.3
C-S	N#Cc1c[c]cc(Cc2ccccc2)c1 + sulfanyl radical, [SH]	87.8
C-H	N#Cc1cc(S)cc([CH]c2ccccc2)c1 + hydrogen atom, [H]	83.5
S-H	N#Cc1cc([S])cc(Cc2ccccc2)c1 + hydrogen atom, [H]	81.5

## NC(=O)c1cc(CO)cc(C(F)(F)F)c1

bond	radicals formed	bond dissociation enthalpy (kcal/mol)
C-F	NC(=O)c1cc(CO)cc([C](F)F)c1 + fluorine atom, [F]	119.2
C-H	NC(=O)c1cc(CO)[c]c(C(F)(F)F)c1 + hydrogen atom, [H]	114.5
C-H	NC(=O)c1[c]c(C(F)(F)F)cc(CO)c1 + hydrogen atom, [H]	112.5
C-H	NC(=O)c1[c]c(CO)cc(C(F)(F)F)c1 + hydrogen atom, [H]	112.1
N-H	[NH]C(=O)c1cc(CO)cc(C(F)(F)F)c1 + hydrogen atom, [H]	111.1
C-C	NC(=O)c1c[c]cc(CO)c1 + F[C](F)F	110.1
O-H	NC(=O)c1cc(C[O])cc(C(F)(F)F)c1 + hydrogen atom, [H]	105.2
C-C	N[C]=O + OCc1c[c]cc(C(F)(F)F)c1	100.8
C-C	NC(=O)c1c[c]cc(C(F)(F)F)c1 + [CH2]O	100.1
C-N	amino radical, [NH2] + O=[C]c1cc(CO)cc(C(F)(F)F)c1	99.1
C-H	NC(=O)c1cc([CH]O)cc(C(F)(F)F)c1 + hydrogen atom, [H]	82.6
C-O	[CH2]c1cc(C(N)=O)cc(C(F)(F)F)c1 + hydroxyl radical, [OH]	81.7